## Calculated geometry (gas phase, Å, at the energy minimum)

29
C11H14N2O2
C 0.101 -1.613 -1.913
H 0.485 -0.728 -2.412
C 1.075 2.687 0.909
H 1.020 -2.574 1.896
C 1.143 0.294 0.116
H -2.929 0.857 0.082
H 0.410 4.041 -0.424
C 1.131 0.763 2.480
H -1.776 -1.978 -0.993
C -1.695 0.002 -1.407
H -3.708 0.662 -1.483
H 1.143 1.492 3.277
C 1.092 -1.077 0.363
O 1.490 3.492 1.726
O -1.074 0.953 -1.866
H 0.699 -3.026 -0.398
H -0.017 2.416 -0.837
H 1.168 0.654 -0.901
N -1.226 -1.268 -1.443
H 1.094 -0.958 3.758
C 1.029 -2.058 -0.781
C 1.129 1.212 1.161
H 2.023 -2.216 -1.206
H 0.026 -2.406 -2.658
C 1.067 -1.513 1.685
C 1.104 -0.600 2.738
N 0.530 3.055 -0.279
C -3.045 0.184 -0.765
H -3.490 -0.748 -0.425

Structure: CC(=O)NCCc1cccc(C(N)=O)c1